# Computed conformers (isolated molecules, atoms numbered as in the SMILES, hydrogens last, ±0.1 kcal/mol)

## COc1c[nH]cc1NN

conformer  shape                                                   ΔE (kcal/mol)
1          C1-O2-C3-C4 2°; C6-C7-N8-N9 26°; C7-N8-N9-H17 -86°      0.00
2          C1-O2-C3-C4 -2°; C6-C7-N8-N9 -120°; C7-N8-N9-H17 32°    0.75
3          C1-O2-C3-C4 105°; C6-C7-N8-N9 21°; C7-N8-N9-H17 -84°    0.99
4          C1-O2-C3-C4 114°; C6-C7-N8-N9 115°; C7-N8-N9-H17 -30°   1.44
5          C1-O2-C3-C4 -103°; C6-C7-N8-N9 -19°; C7-N8-N9-H17 158°  2.09

## COc1c[nH]nc1C#N

conformer  shape             ΔE (kcal/mol)
1          C1-O2-C3-C4 0°    0.00
2          C1-O2-C3-C4 180°  0.63

## COc1c[nH]nc1[C@@H](CC(=O)OCC=O)c1nnncc1N

conformer  shape                                                                                                                             ΔE (kcal/mol)
1          C1-O2-C3-C4 -7°; N6-C7-C8-C9 143°; C7-C8-C9-C10 -59°; C8-C9-C10-O11 -25°; C9-C10-O12-C13 -178°; hydrogen bond N22-H···N6 2.04 Å   0.00
2          C1-O2-C3-C4 -1°; N6-C7-C8-C9 -41°; C7-C8-C9-C10 -48°; C8-C9-C10-O11 138°; C9-C10-O12-C13 175°; hydrogen bond N22-H···N6 2.01 Å    1.70
3          C1-O2-C3-C4 1°; N6-C7-C8-C9 131°; C7-C8-C9-C10 -179°; C8-C9-C10-O11 -162°; C9-C10-O12-C13 -178°; hydrogen bond N22-H···N6 2.15 Å  2.36
4          C1-O2-C3-C4 -1°; N6-C7-C8-C9 -42°; C7-C8-C9-C10 -175°; C8-C9-C10-O11 91°; C9-C10-O12-C13 167°; hydrogen bond N22-H···N6 2.01 Å    3.08
5          C1-O2-C3-C4 4°; N6-C7-C8-C9 -47°; C7-C8-C9-C10 -60°; C8-C9-C10-O11 144°; C9-C10-O12-C13 -174°                                     4.08

## COc1c[nH]nc1N(C)[C@@H](O)c1ccccn1

conformer  shape                                                                                                                              ΔE (kcal/mol)
1          C1-O2-C3-C4 1°; N6-C7-N8-C9 5°; C7-N8-C10-O11 79°; N8-C10-O11-H27 117°; N8-C10-C12-C13 57°; hydrogen bond O11-H···N17 1.97 Å       0.00
2          C1-O2-C3-C4 118°; N6-C7-N8-C9 123°; C7-N8-C10-O11 69°; N8-C10-O11-H27 -64°; N8-C10-C12-C13 -121°; hydrogen bond O11-H···N6 2.12 Å  0.45
3          C1-O2-C3-C4 117°; N6-C7-N8-C9 -5°; C7-N8-C10-O11 150°; N8-C10-O11-H27 114°; N8-C10-C12-C13 66°; hydrogen bond O11-H···N17 1.95 Å   0.64
4          C1-O2-C3-C4 116°; N6-C7-N8-C9 -5°; C7-N8-C10-O11 154°; N8-C10-O11-H27 111°; N8-C10-C12-C13 69°; hydrogen bond O11-H···N17 1.97 Å   0.67

## COc1c[nH]nc1S(=O)(=O)N[C@@](C)(c1cc[nH]c1)[N+](=O)[O-]

conformer  shape                                                                                             ΔE (kcal/mol)
1          C1-O2-C3-C4 -105°; N6-C7-S8-O9 166°; C7-S8-N11-C12 61°; S8-N11-C12-C13 40°; N11-C12-C14-C15 163°  0.00
2          C1-O2-C3-C4 113°; N6-C7-S8-O9 169°; C7-S8-N11-C12 58°; S8-N11-C12-C13 41°; N11-C12-C14-C15 164°   0.38
3          C1-O2-C3-C4 -1°; N6-C7-S8-O9 -118°; C7-S8-N11-C12 -77°; S8-N11-C12-C13 -83°; N11-C12-C14-C15 75°  1.22
4          C1-O2-C3-C4 -1°; N6-C7-S8-O9 108°; C7-S8-N11-C12 67°; S8-N11-C12-C13 14°; N11-C12-C14-C15 165°    1.28
5          C1-O2-C3-C4 5°; N6-C7-S8-O9 6°; C7-S8-N11-C12 -91°; S8-N11-C12-C13 48°; N11-C12-C14-C15 162°      1.84

## COc1c[nH]nn1

conformer  shape             ΔE (kcal/mol)
1          C1-O2-C3-C4 179°  0.00
2          C1-O2-C3-C4 1°    2.03